Bonds broken and formed, calculated (gas phase, 298.15 K, bond dissociation enthalpies in kJ/mol, machine-learned potential, ±2 kJ/mol)

CCc1cc(F)[nH]n1 + Cl (hydrogen chloride) → CCc1n[nH]c(F)c1Cl + [H][H] (hydrogen); broken C-H in CCc1cc(F)[nH]n1 508.6, Cl-H in Cl (hydrogen chloride) 431.1; formed C-Cl in CCc1n[nH]c(F)c1Cl 424.1, H-H in [H][H] (hydrogen) 435.4; ΔH 939.7 - 859.5 = 80.2 kJ/mol

CCc1cc(O)[nH]n1 + ClCl (chlorine) → Cl (hydrogen chloride) + CCc1n[nH]c(O)c1Cl; broken H-C in CCc1cc(O)[nH]n1 504.2, Cl-Cl in ClCl (chlorine) 242.0; formed H-Cl in Cl (hydrogen chloride) 431.1, C-Cl in CCc1n[nH]c(O)c1Cl 431.5; ΔH 746.2 - 862.6 = -116.4 kJ/mol